Conformers (calculated, gas phase, atoms numbered as in the SMILES, hydrogens last, from a machine-learned potential, ±0.4 kJ/mol)

C[C@](N)(O)[N+](=O)[O-]

| conformer | shape | relative energy (kJ/mol) |
| --- | --- | --- |
| 1 | C1-C2-N3-H11 60°; C1-C2-O4-H13 -81°; C1-C2-N5-O6 -82°; hydrogen bond O4-H···O7 2.02 Å | 0.00 |
| 2 | C1-C2-N3-H11 -175°; C1-C2-O4-H13 -168°; C1-C2-N5-O6 -15° | 7.73 |
| 3 | C1-C2-N3-H11 52°; C1-C2-O4-H13 -169°; C1-C2-N5-O6 132° | 8.54 |
| 4 | C1-C2-N3-H11 179°; C1-C2-O4-H13 -59°; C1-C2-N5-O6 62° | 13.58 |

C[C@](N)(O)[Si](C)(C)C

| conformer | shape | relative energy (kJ/mol) |
| --- | --- | --- |
| 1 | C1-C2-N3-H12 -170°; C1-C2-O4-H14 53°; C1-C2-Si5-C6 -54° | 0.00 |
| 2 | C1-C2-N3-H12 -178°; C1-C2-O4-H14 178°; C1-C2-Si5-C6 61° | 2.29 |
| 3 | C1-C2-N3-H12 46°; C1-C2-O4-H14 74°; C1-C2-Si5-C6 61° | 4.04 |
| 4 | C1-C2-N3-H12 -58°; C1-C2-O4-H14 -43°; C1-C2-Si5-C6 54° | 21.13 |
| 5 | C1-C2-N3-H12 58°; C1-C2-O4-H14 -63°; C1-C2-Si5-C6 -55° | 22.46 |

C[C@](N)(O)c1ccco1

| conformer | shape | relative energy (kJ/mol) |
| --- | --- | --- |
| 1 | C1-C2-N3-H13 -55°; C1-C2-O4-H15 -74°; C1-C2-C5-C6 -106° | 0.00 |
| 2 | C1-C2-N3-H13 82°; C1-C2-O4-H15 163°; C1-C2-C5-C6 106° | 2.38 |
| 3 | C1-C2-N3-H13 72°; C1-C2-O4-H15 173°; C1-C2-C5-C6 -9° | 7.08 |
| 4 | C1-C2-N3-H13 55°; C1-C2-O4-H15 -170°; C1-C2-C5-C6 -3° | 13.66 |

CC[C@](N)(O)B(O)O

| conformer | shape | relative energy (kJ/mol) |
| --- | --- | --- |
| 1 | C1-C2-C3-N4 -179°; C2-C3-N4-H14 -49°; C2-C3-O5-H16 -101°; C2-C3-B6-O7 -86°; C3-B6-O7-H17 -6°; hydrogen bond O5-H···O8 2.28 Å; hydrogen bond O7-H···N4 2.29 Å | 0.00 |
| 2 | C1-C2-C3-N4 176°; C2-C3-N4-H14 -28°; C2-C3-O5-H16 143°; C2-C3-B6-O7 -74°; C3-B6-O7-H17 -180°; hydrogen bond O8-H···O5 2.16 Å | 1.15 |
| 3 | C1-C2-C3-N4 59°; C2-C3-N4-H14 176°; C2-C3-O5-H16 -169°; C2-C3-B6-O7 -6°; C3-B6-O7-H17 -1° | 11.59 |
| 4 | C1-C2-C3-N4 -62°; C2-C3-N4-H14 47°; C2-C3-O5-H16 29°; C2-C3-B6-O7 -149°; C3-B6-O7-H17 2°; hydrogen bond O7-H···N4 2.18 Å | 20.64 |
| 5 | C1-C2-C3-N4 177°; C2-C3-N4-H14 -172°; C2-C3-O5-H16 51°; C2-C3-B6-O7 176°; C3-B6-O7-H17 177° | 31.65 |